Bonds broken and formed, computed (isolated molecules, 298.15 K, bond dissociation enthalpies in kcal/mol, ±0.5 kcal/mol)

C#Cc1coc(O)n1 + O (water) → C#CO (hydroxyacetylene) + Oc1ncco1: ΔH 22.1 kcal/mol
  broken: C-C in C#Cc1coc(O)n1 145.2, O-H in O (water) 118.6
  formed: C-O in C#CO (hydroxyacetylene) 122.4, C-H in Oc1ncco1 119.3